Enthalpies of isomers (computed, isolated molecules, 298.15 K)

**C19H23N3O (±1.4 kJ/mol)**

isomer: enthalpy above the lowest of these (kJ/mol)
O=C(N[C@@H]1CC[C@H]2CCCC[C@@H]2C1)c1ccc2ccnnc2c1: 0
O=C(N[C@@H]1CC[C@@H]2CCCC[C@H]2C1)c1ccc2ccnnc2c1: 3
O=C(N[C@@H]1CC[C@H]2CCCC[C@H]2C1)c1ccc2ccnnc2c1: 15
O=C(N[C@@H]1CC[C@@H]2CCCC[C@@H]2C1)c1ccc2ccnnc2c1: 37

**C10H12BrNO (±1 kJ/mol)**

Br[C@@H](CC[C@H]1CO1)c1ccncc1: 0
Br[C@@H](CC[C@@H]1CO1)c1ccncc1: 4

**C9H14BNO2 (±2 kJ/mol)**

Cc1ccc(C[C@@H](N)B(O)O)cc1: 0
C=C[C@@H](CC#N)C[C@@H](C=C)B(O)O: 146